Computed conformers (isolated molecules, atoms numbered as in the SMILES, hydrogens last, from a machine-learned potential, ±0.4 kJ/mol):

OCCC1CC[C@@H]2CCC[C@H]2CC1

| conformer | shape | ΔE (kJ/mol) |
| --- | --- | --- |
| 1 | H14-O1-C2-C3 179°; O1-C2-C3-C4 62°; C2-C3-C4-C5 -163° | 0.0 |
| 2 | H14-O1-C2-C3 -58°; O1-C2-C3-C4 -178°; C2-C3-C4-C5 74° | 1.9 |
| 3 | H14-O1-C2-C3 -179°; O1-C2-C3-C4 178°; C2-C3-C4-C5 -75° | 2.1 |
| 4 | H14-O1-C2-C3 61°; O1-C2-C3-C4 57°; C2-C3-C4-C5 -175° | 4.3 |
| 5 | H14-O1-C2-C3 -63°; O1-C2-C3-C4 84°; C2-C3-C4-C5 -56° | 5.8 |

OCC[C@@H]1CC[C@H]2CCC[C@H]2CC1

| conformer | shape | ΔE (kJ/mol) |
| --- | --- | --- |
| 1 | H14-O1-C2-C3 -60°; O1-C2-C3-C4 -55°; C2-C3-C4-C5 -61° | 0.0 |
| 2 | H14-O1-C2-C3 60°; O1-C2-C3-C4 171°; C2-C3-C4-C5 -170° | 2.0 |
| 3 | H14-O1-C2-C3 59°; O1-C2-C3-C4 178°; C2-C3-C4-C5 65° | 3.8 |
| 4 | H14-O1-C2-C3 57°; O1-C2-C3-C4 -89°; C2-C3-C4-C5 179° | 5.3 |
| 5 | H14-O1-C2-C3 176°; O1-C2-C3-C4 62°; C2-C3-C4-C5 49° | 5.5 |

OCC[C@H]1CC[C@H]2CCC[C@H]2CC1

| conformer | shape | ΔE (kJ/mol) |
| --- | --- | --- |
| 1 | H14-O1-C2-C3 -178°; O1-C2-C3-C4 -58°; C2-C3-C4-C5 175° | 0.0 |
| 2 | H14-O1-C2-C3 61°; O1-C2-C3-C4 172°; C2-C3-C4-C5 61° | 3.0 |
| 3 | H14-O1-C2-C3 -56°; O1-C2-C3-C4 175°; C2-C3-C4-C5 62° | 3.9 |
| 4 | H14-O1-C2-C3 178°; O1-C2-C3-C4 172°; C2-C3-C4-C5 62° | 4.1 |
| 5 | H14-O1-C2-C3 58°; O1-C2-C3-C4 179°; C2-C3-C4-C5 -65° | 6.4 |

OCC[C@@H]1CC[C@@H]2CCNC[C@@H]12

| conformer | shape | ΔE (kJ/mol) |
| --- | --- | --- |
| 1 | H13-O1-C2-C3 -180°; O1-C2-C3-C4 -61°; C2-C3-C4-C5 -62°; C6 on C7 equatorial; C4 on C12 equatorial | 0.0 |
| 2 | H13-O1-C2-C3 -62°; O1-C2-C3-C4 69°; C2-C3-C4-C5 -71°; C6 on C7 equatorial; C4 on C12 equatorial | 3.0 |
| 3 | H13-O1-C2-C3 177°; O1-C2-C3-C4 171°; C2-C3-C4-C5 179°; C6 on C7 equatorial; C4 on C12 equatorial | 4.7 |
| 4 | H13-O1-C2-C3 -177°; O1-C2-C3-C4 -80°; C2-C3-C4-C5 179°; C6 on C7 equatorial; C4 on C12 equatorial | 5.2 |
| 5 | H13-O1-C2-C3 -59°; O1-C2-C3-C4 -172°; C2-C3-C4-C5 69°; C6 on C7 equatorial; C4 on C12 equatorial | 7.5 |

OCC[C@@H]1CC[C@H]2CCNC[C@H]12

| conformer | shape | ΔE (kJ/mol) |
| --- | --- | --- |
| 1 | H13-O1-C2-C3 -179°; O1-C2-C3-C4 -180°; C2-C3-C4-C5 -67°; C6 on C7 equatorial; C4 on C12 equatorial | 0.0 |
| 2 | H13-O1-C2-C3 -178°; O1-C2-C3-C4 179°; C2-C3-C4-C5 -160°; C6 on C7 equatorial; C4 on C12 equatorial | 2.3 |
| 3 | H13-O1-C2-C3 -179°; O1-C2-C3-C4 62°; C2-C3-C4-C5 -162°; C6 on C7 equatorial; C4 on C12 equatorial | 2.5 |
| 4 | H13-O1-C2-C3 -66°; O1-C2-C3-C4 67°; C2-C3-C4-C5 -74°; C6 on C7 equatorial; C4 on C12 equatorial | 3.9 |
| 5 | H13-O1-C2-C3 64°; O1-C2-C3-C4 175°; C2-C3-C4-C5 -160°; C6 on C7 equatorial; C4 on C12 equatorial | 4.8 |

OCC[C@@H]1CC[C@@H]2CCO[C@@H]12

| conformer | shape | ΔE (kJ/mol) |
| --- | --- | --- |
| 1 | H12-O1-C2-C3 70°; O1-C2-C3-C4 -72°; C2-C3-C4-C5 180°; hydrogen bond O1-H···O10 1.90 Å | 0.0 |
| 2 | H12-O1-C2-C3 -161°; O1-C2-C3-C4 68°; C2-C3-C4-C5 -177° | 14.6 |
| 3 | H12-O1-C2-C3 176°; O1-C2-C3-C4 178°; C2-C3-C4-C5 179° | 15.0 |
| 4 | H12-O1-C2-C3 66°; O1-C2-C3-C4 178°; C2-C3-C4-C5 -178° | 16.2 |
| 5 | H12-O1-C2-C3 -61°; O1-C2-C3-C4 -59°; C2-C3-C4-C5 -64° | 16.3 |